# Computed bond strengths (isolated molecules, 298.15 K, some bonds left out, ±0.6 kcal/mol)

## CP(C)NC(C(=O)O)c1ccc([N+](=O)[O-])cc1

bond: radicals formed | bond dissociation enthalpy (kcal/mol)
C-N: CP(C)[NH] + O=C(O)[CH]c1ccc([N+](=O)[O-])cc1 | 58.3
C-C: CP(C)N[CH]c1ccc([N+](=O)[O-])cc1 + O=[C]O | 69.1
C-P: [CH3] (methyl radical) + C[P]NC(C(=O)O)c1ccc([N+](=O)[O-])cc1 | 72.0
C-N: CP(C)NC(C(=O)O)c1cc[c]cc1 + O=[N+][O-] | 73.6
C-H: CP(C)N[C](C(=O)O)c1ccc([N+](=O)[O-])cc1 + [H] (hydrogen atom) | 75.2
N-P: C[P]C + [NH]C(C(=O)O)c1ccc([N+](=O)[O-])cc1 | 80.0
C-C: CP(C)N[CH]C(=O)O + O=[N+]([O-])c1cc[c]cc1 | 82.1
N-H: CP(C)[N]C(C(=O)O)c1ccc([N+](=O)[O-])cc1 + [H] (hydrogen atom) | 89.8
C-H: [CH2]P(C)NC(C(=O)O)c1ccc([N+](=O)[O-])cc1 + [H] (hydrogen atom) | 96.7
C-O: CP(C)NC([C]=O)c1ccc([N+](=O)[O-])cc1 + [OH] (hydroxyl radical) | 109.9
C-H: CP(C)NC(C(=O)O)c1[c]cc([N+](=O)[O-])cc1 + [H] (hydrogen atom) | 113.7
C-H: CP(C)NC(C(=O)O)c1c[c]c([N+](=O)[O-])cc1 + [H] (hydrogen atom) | 115.5

## CC(=O)Nc1cccc(CC(=O)O)c1

C-C: [CH2]c1cccc(NC(C)=O)c1 + O=[C]O | 79.9
C-N: C[C]=O (acetyl radical) + [NH]c1cccc(CC(=O)O)c1 | 83.3
C-H: CC(=O)Nc1cccc([CH]C(=O)O)c1 + [H] (hydrogen atom) | 83.4
C-C: [CH3] (methyl radical) + O=[C]Nc1cccc(CC(=O)O)c1 | 88.0
N-H: CC(=O)[N]c1cccc(CC(=O)O)c1 + [H] (hydrogen atom) | 96.3
C-H: [CH2]C(=O)Nc1cccc(CC(=O)O)c1 + [H] (hydrogen atom) | 98.2
C-C: CC(=O)Nc1c[c]ccc1 + [CH2]C(=O)O | 98.3
C-O: CC(=O)Nc1cccc(C[C]=O)c1 + [OH] (hydroxyl radical) | 108.9
O-H: CC(=O)Nc1cccc(CC([O])=O)c1 + [H] (hydrogen atom) | 109.1
C-N: CC([NH])=O + O=C(O)Cc1c[c]ccc1 | 110.0
C-H: CC(=O)Nc1c[c]cc(CC(=O)O)c1 + [H] (hydrogen atom) | 112.7
C-H: CC(=O)Nc1[c]ccc(CC(=O)O)c1 + [H] (hydrogen atom) | 113.5
C-H: CC(=O)Nc1[c]c(CC(=O)O)ccc1 + [H] (hydrogen atom) | 113.6
C-H: CC(=O)Nc1cc[c]c(CC(=O)O)c1 + [H] (hydrogen atom) | 113.7

## FC(COc1ccccc1)c1ccccc1

C-O: [CH2]C(F)c1ccccc1 + [O]c1ccccc1 (phenoxy radical) | 67.5
C-C: F[CH]c1ccccc1 + [CH2]Oc1ccccc1 | 76.9
C-H: F[C](COc1ccccc1)c1ccccc1 + [H] (hydrogen atom) | 88.7
C-H: FC([CH]Oc1ccccc1)c1ccccc1 + [H] (hydrogen atom) | 95.8
C-F: [F] (fluorine atom) + [CH](COc1ccccc1)c1ccccc1 | 101.9
C-O: [O]CC(F)c1ccccc1 + [c]1ccccc1 (phenyl radical) | 102.1
C-C: F[CH]COc1ccccc1 + [c]1ccccc1 (phenyl radical) | 104.4
C-H: FC(COc1[c]cccc1)c1ccccc1 + [H] (hydrogen atom) | 112.4
C-H: FC(COc1c[c]ccc1)c1ccccc1 + [H] (hydrogen atom) | 112.5
C-H: FC(COc1ccccc1)c1c[c]ccc1 + [H] (hydrogen atom) | 112.8
C-H: FC(COc1ccccc1)c1cc[c]cc1 + [H] (hydrogen atom) | 113.0
C-H: FC(COc1ccccc1)c1[c]cccc1 + [H] (hydrogen atom) | 113.2
C-H: FC(COc1cc[c]cc1)c1ccccc1 + [H] (hydrogen atom) | 113.7